Isomers, computed (gas phase, 298.15 K)

**C12H7N5O2 (±0.8 kcal/mol)**

{"isomer": "O=C(Oc1ccc2ccnnc2c1)c1cnncn1", "enthalpy_above_the_lowest_of_these_kcal_per_mol": 35.4}
{"isomer": "O=C(Oc1cncnc1)c1cnc2cnncc2c1", "enthalpy_above_the_lowest_of_these_kcal_per_mol": 12.1}
{"isomer": "O=C(Oc1ncncn1)c1ccc2ccnnc2c1", "enthalpy_above_the_lowest_of_these_kcal_per_mol": 0.0}

**C8H19PSi (±0.2 kcal/mol)**

{"isomer": "CP(C)[C@@H]1C[C@@H]1[Si](C)(C)C", "enthalpy_above_the_lowest_of_these_kcal_per_mol": 1.4}
{"isomer": "CP(C)[C@@H]1C[C@H]1[Si](C)(C)C", "enthalpy_above_the_lowest_of_these_kcal_per_mol": 0.0}

**C13H16O2 (±0.2 kcal/mol)**

{"isomer": "C=CO[C@@H](/C=C\\CO)c1ccc(C)cc1", "enthalpy_above_the_lowest_of_these_kcal_per_mol": 1.5}
{"isomer": "C=CO[C@@H](/C=C/CO)c1ccc(C)cc1", "enthalpy_above_the_lowest_of_these_kcal_per_mol": 0.0}

**C5H8ClN (±0.17 kcal/mol)**

{"isomer": "C=CC/C=N\\CCl", "enthalpy_above_the_lowest_of_these_kcal_per_mol": 2.7}
{"isomer": "C=CC/C=N/CCl", "enthalpy_above_the_lowest_of_these_kcal_per_mol": 0.0}